Computed geometry (isolated molecules, Å, at the energy minimum):

29
C10H17NO
H 2.123 0.336 1.651
C -0.133 -0.679 0.608
C 0.806 1.304 -0.588
H -1.047 -2.395 -0.271
H 3.233 2.443 -1.256
H -1.778 1.485 -1.524
C -2.760 -0.227 -0.632
H 0.747 1.920 -1.489
C -2.598 -1.150 0.571
H 3.212 -0.755 0.795
H 2.376 0.080 -1.371
H 1.272 -1.950 1.340
C -0.284 0.239 -0.603
H 0.642 1.969 0.268
O 4.054 1.862 0.480
H -0.146 -0.386 -1.492
H -2.683 -0.818 -1.549
N 1.198 -1.272 0.592
H -0.276 -0.053 1.508
C -1.201 -1.760 0.606
H -3.351 -1.938 0.550
H -2.765 -0.577 1.488
C 2.241 -0.265 0.738
C 2.193 0.664 -0.461
H -1.083 -2.394 1.488
C 3.245 1.734 -0.407
H -1.808 1.500 0.231
H -3.750 0.231 -0.630
C -1.680 0.850 -0.641
SMILES: O=C[C@H]1CN[C@@H]2CCCC[C@H]2C1

29
C10H17NO
C 0.008 -1.577 1.634
H -2.403 -0.054 2.418
H 0.863 1.117 1.232
C 0.627 -0.872 -2.014
H 0.263 -2.449 -0.773
C -0.349 -0.619 2.763
C 0.615 -0.844 0.424
C 0.260 0.651 0.447
H 0.688 -2.355 1.983
O 1.280 0.764 -4.206
H 1.744 1.383 -0.922
H -1.808 0.177 0.175
H 0.550 -0.093 3.091
H -0.904 -2.074 1.294
H 0.278 2.321 -3.428
C 0.651 1.332 -0.864
C 0.152 0.566 -2.091
H 0.269 -1.439 -2.872
C 0.603 1.266 -3.340
H 1.713 -0.924 0.456
H 0.281 2.360 -0.871
N 0.085 -1.453 -0.795
C -1.413 0.387 2.302
H -0.711 -1.174 3.629
H -1.536 1.836 0.683
H -0.944 0.581 -2.093
H -1.383 1.266 2.948
C -1.206 0.806 0.833
H 1.726 -0.884 -2.046
SMILES: O=C[C@H]1CN[C@@H]2CCCC[C@@H]2C1

25
C6H14N2O3
H -1.602 -1.474 -0.507
C -0.810 0.917 -1.285
O 1.362 -0.687 1.069
H 2.116 -1.790 2.554
H -0.435 1.664 -1.984
C -2.293 -0.964 -1.174
H -1.416 1.421 -0.523
N -1.565 -0.059 -2.050
H -3.014 -0.118 -3.545
H 4.147 1.033 3.065
H 0.625 -0.865 2.986
H 3.683 0.431 1.459
C 1.578 -0.845 2.471
C 3.646 0.233 2.530
H 4.150 -0.715 2.737
H -1.931 1.275 -3.617
C -2.484 0.621 -2.946
O -0.564 0.440 1.513
H 0.991 -0.172 -1.141
H -2.802 -1.713 -1.777
C 0.277 0.066 0.734
H -3.037 -0.437 -0.560
O 2.309 0.201 2.999
H -3.231 1.224 -2.407
N 0.300 0.314 -0.598
SMILES: COCOC(=O)NCN(C)C

14
C4H6F3N
H -1.221 2.563 0.049
F 1.572 0.613 -1.261
H -0.686 2.059 1.640
H 0.475 2.095 0.298
C -0.772 -1.731 -0.398
H 1.774 -1.201 -0.470
F -0.013 -2.719 0.217
H -1.796 -1.793 -0.043
F 1.873 0.250 0.878
C 1.299 -0.249 -0.243
H -0.734 -1.916 -1.473
C -0.207 -0.381 -0.064
C -0.555 1.882 0.574
N -1.009 0.530 0.296
SMILES: C/N=C(/CF)C(F)F

14
C4H6F3N
F 1.141 -2.157 -1.124
H -0.737 -2.398 -0.464
H -0.745 0.571 2.757
C 0.836 0.712 -0.756
F -0.601 -1.412 -2.201
C -0.676 0.870 1.714
H 1.682 0.917 -0.101
H 1.203 0.423 -1.738
F 0.105 1.879 -0.894
H -1.552 1.472 1.478
C -0.116 -1.657 -0.957
C -0.038 -0.376 -0.176
H 0.210 1.487 1.565
N -0.712 -0.331 0.897
SMILES: C/N=C(\CF)C(F)F

24
C8H13NO2
C -1.593 0.495 -1.405
C 0.519 -0.412 -0.351
H -2.640 1.966 -0.213
C 1.285 0.655 1.801
H 3.066 -0.809 -0.500
C 1.290 -1.700 -0.097
H -1.044 1.256 -1.968
H -1.112 1.827 1.750
C -0.807 1.431 0.780
C 0.104 0.210 0.981
H -1.274 -1.520 -0.704
C -2.024 1.078 -0.065
H -2.635 0.346 0.469
N 2.595 -1.697 -0.487
H -0.386 -1.131 -2.166
H 1.157 0.300 -0.880
H 3.137 -2.489 -0.183
H -2.466 0.228 -2.001
H 1.050 0.972 2.833
H -0.443 -0.538 1.566
H -0.234 2.217 0.278
C -0.710 -0.730 -1.205
O 2.420 0.723 1.389
O 0.746 -2.679 0.380
SMILES: NC(=O)[C@H]1CCCC[C@@H]1C=O